Calculated conformers (isolated molecules, atoms numbered as in the SMILES, hydrogens last, from a machine-learned potential, ±0.1 kcal/mol):

**C=CO[C@@H](Br)/C=C\Cc1ccccc1**

conformer: shape | relative energy (kcal/mol)
- 1: C1-C2-O3-C4 -4°; C2-O3-C4-Br5 78°; O3-C4-C6-C7 160°; C6-C7-C8-C9 -46°; C7-C8-C9-C10 123° | 0.00
- 2: C1-C2-O3-C4 -174°; C2-O3-C4-Br5 71°; O3-C4-C6-C7 142°; C6-C7-C8-C9 121°; C7-C8-C9-C10 115° | 0.42
- 3: C1-C2-O3-C4 -165°; C2-O3-C4-Br5 75°; O3-C4-C6-C7 143°; C6-C7-C8-C9 -15°; C7-C8-C9-C10 99° | 0.97
- 4: C1-C2-O3-C4 172°; C2-O3-C4-Br5 71°; O3-C4-C6-C7 129°; C6-C7-C8-C9 -104°; C7-C8-C9-C10 -127° | 0.99
- 5: C1-C2-O3-C4 -167°; C2-O3-C4-Br5 77°; O3-C4-C6-C7 124°; C6-C7-C8-C9 -37°; C7-C8-C9-C10 132° | 1.26

**CC(C)(C)CC(=C=O)C1CC1**

- 1: C1-C2-C5-C6 -55°; C2-C5-C6-C7 -93°; C5-C6-C9-C10 142° | 0.00
- 2: C1-C2-C5-C6 178°; C2-C5-C6-C7 -100°; C5-C6-C9-C10 -103° | 1.15
- 3: C1-C2-C5-C6 -176°; C2-C5-C6-C7 -70°; C5-C6-C9-C10 -154° | 1.18

**C[S@@](=O)C[C@H](F)c1ccc([N+](=O)[O-])cc1**

- 1: C1-S2-C4-C5 -172°; S2-C4-C5-F6 -68°; C4-C5-C7-C8 99°; C9-C10-N11-O12 0° | 0.00
- 2: C1-S2-C4-C5 -90°; S2-C4-C5-F6 -166°; C4-C5-C7-C8 76°; C9-C10-N11-O12 -180° | 0.80
- 3: C1-S2-C4-C5 -175°; S2-C4-C5-F6 -143°; C4-C5-C7-C8 -89°; C9-C10-N11-O12 -2° | 1.84

**CC[C@@H]1CCCC[C@@H](Cl)C1**

conformer: shape; relative energy (kcal/mol)
- 1: C1-C2-C3-C4 -176°; 0.00
- 2: C1-C2-C3-C4 72°; 0.75
- 3: C1-C2-C3-C4 -53°; 1.58
- 4: C1-C2-C3-C4 -59°; 1.65
- 5: C1-C2-C3-C4 -177°; 2.63